Electron affinities of radicals (calculated, gas phase, 298.15 K, from a machine-learned potential, ±0.5 kcal/mol):

radical: anion, electron affinity (kcal/mol)
- CC(S)=C[NH]: CC(S)=C[NH-], 28.9
- CC([S])=CN: CC([S-])=CN, 39.5
- COC(=O)[CH]N(C=O)COC(F)(F)F: COC(=O)[CH-]N(C=O)COC(F)(F)F, 52.7
- [CH2]S(=O)(=O)CC(=O)Cl: [CH2-]S(=O)(=O)CC(=O)Cl, 65.6
- CS(=O)(=O)[CH]C(=O)Cl: CS(=O)(=O)[CH-]C(=O)Cl, 88.4